Enthalpies of homolysis (calculated, isolated molecules, 298.15 K, some bonds left out, ±0.6 kcal/mol)

CCc1ccc2ccc(C#N)cc2n1

bond	radicals formed	enthalpy of homolysis (kcal/mol)
C-C	CCc1ccc2cc[c]cc2n1 + [C]#N	133.4
C-H	CCc1ccc2ccc(C#N)[c]c2n1 + hydrogen atom ([H])	116.7
C-H	CCc1ccc2c[c]c(C#N)cc2n1 + hydrogen atom ([H])	114.9
C-H	CCc1ccc2[c]cc(C#N)cc2n1 + hydrogen atom ([H])	113.3
C-H	CCc1[c]cc2ccc(C#N)cc2n1 + hydrogen atom ([H])	113.0
C-H	CCc1c[c]c2ccc(C#N)cc2n1 + hydrogen atom ([H])	112.6
C-H	[CH2]Cc1ccc2ccc(C#N)cc2n1 + hydrogen atom ([H])	101.7
C-C	ethyl radical ([CH2]C) + N#Cc1ccc2cc[c]nc2c1	98.9
C-H	C[CH]c1ccc2ccc(C#N)cc2n1 + hydrogen atom ([H])	86.8
C-C	methyl radical ([CH3]) + [CH2]c1ccc2ccc(C#N)cc2n1	78.8

O=[N+]([O-])C1CCC(O)CC1C1CC1

bond	radicals formed	enthalpy of homolysis (kcal/mol)
C-H	O=[N+]([O-])C1CCC(O)CC1C1[CH]C1 + hydrogen atom ([H])	109.1
C-H	O=[N+]([O-])C1CCC(O)CC1[C]1CC1 + hydrogen atom ([H])	106.9
O-H	[O]C1CCC([N+](=O)[O-])C(C2CC2)C1 + hydrogen atom ([H])	106.4
C-H	O=[N+]([O-])C1CCC(O)[CH]C1C1CC1 + hydrogen atom ([H])	100.7
C-H	O=[N+]([O-])C1[CH]CC(O)CC1C1CC1 + hydrogen atom ([H])	100.4
C-H	O=[N+]([O-])C1C[CH]C(O)CC1C1CC1 + hydrogen atom ([H])	100.0
C-C	O=[N+]([O-])C1[CH]CC(O)CC1 + [CH]1CC1	99.9
C-H	O=[N+]([O-])C1CCC(O)C[C]1C1CC1 + hydrogen atom ([H])	96.5
C-O	O=[N+]([O-])C1CC[CH]CC1C1CC1 + hydroxyl radical ([OH])	95.7
C-H	O=[N+]([O-])C1CC[C](O)CC1C1CC1 + hydrogen atom ([H])	94.4
C-N	O=[N+][O-] + OC1CC[CH]C(C2CC2)C1	64.2

COC(=O)N1CC(C(F)(F)F)CC1=O

bond	radicals formed	enthalpy of homolysis (kcal/mol)
C-F	COC(=O)N1CC([C](F)F)CC1=O + fluorine atom ([F])	127.4
C-N	CO[C]=O + O=C1CC(C(F)(F)F)C[N]1	101.1
C-H	[CH2]OC(=O)N1CC(C(F)(F)F)CC1=O + hydrogen atom ([H])	100.1
C-H	COC(=O)N1C[C](C(F)(F)F)CC1=O + hydrogen atom ([H])	99.3
C-O	methoxy radical (C[O]) + O=[C]N1CC(C(F)(F)F)CC1=O	99.1
C-C	COC(=O)N1C[CH]CC1=O + F[C](F)F	97.4
C-H	COC(=O)N1CC(C(F)(F)F)[CH]C1=O + hydrogen atom ([H])	96.1
C-H	COC(=O)N1[CH]C(C(F)(F)F)CC1=O + hydrogen atom ([H])	95.1
C-O	methyl radical ([CH3]) + [O]C(=O)N1CC(C(F)(F)F)CC1=O	87.9

Cc1ccc(C(CS)N=O)cc1

bond	radicals formed	enthalpy of homolysis (kcal/mol)
C-H	Cc1[c]cc(C(CS)N=O)cc1 + hydrogen atom ([H])	112.7
C-H	Cc1c[c]c(C(CS)N=O)cc1 + hydrogen atom ([H])	112.6
C-C	methyl radical ([CH3]) + O=NC(CS)c1cc[c]cc1	103.7
C-H	Cc1ccc(C([CH]S)N=O)cc1 + hydrogen atom ([H])	91.7
C-H	[CH2]c1ccc(C(CS)N=O)cc1 + hydrogen atom ([H])	89.5
S-H	Cc1ccc(C(C[S])N=O)cc1 + hydrogen atom ([H])	87.1
C-C	Cc1cc[c]cc1 + O=N[CH]CS	72.9
C-H	Cc1ccc([C](CS)N=O)cc1 + hydrogen atom ([H])	65.7
C-C	Cc1ccc([CH]N=O)cc1 + [CH2]S	50.5
C-N	Cc1ccc([CH]CS)cc1 + [N]=O	27.1